**Isomers, calculated (gas phase, 298.15 K, machine-learned potential, ±0.2 kcal/mol)**

**C3H5ClO2**

isomer	enthalpy above the lowest of these (kcal/mol)
OC(O)/C=C/Cl	18.6
O[C@@H](Cl)[C@@H]1CO1	32.9
OOC/C=C/Cl	83.4
COC(=O)CCl	3.8
CC(=O)OCCl	0.0
ClC1COOC1	72.6
O=CC[C@@H](O)Cl	10.0
Cl[C@@H]1COCO1	20.7
O=C(CO)CCl	11.7
O[C@@H]1O[C@H]1CCl	31.1
CC(=O)[C@@H](O)Cl	4.4
ClC[C@@H]1COO1	88.9

**C7H11ClO2**

isomer	enthalpy above the lowest of these (kcal/mol)
O=C(/C=C\CCO)CCCl	0.0
O=C(/C=C/CCO)CCCl	0.0

**C6H9NO**

isomer	enthalpy above the lowest of these (kcal/mol)
CC#CC[C@@H](N)C=O	7.7
C=C[C@@H]1N[C@H]1C(C)=O	0.0

**C4H6ClNO3**

isomer	enthalpy above the lowest of these (kcal/mol)
CO/C=N\OC(=O)CCl	3.1
CO/C=N/OC(=O)CCl	0.0